Computed heats of reaction (isolated molecules, 298.15 K, ±0.8 kcal/mol):

reaction,type,ΔH (kcal/mol),ΔG (kcal/mol)
NCNc1cc(O)ccc1Cl + Cl ⇌ NCNc1cccc(O)c1 + ClCl,reverse of the chlorination of the aromatic ring,29.8,29.3
NC(Cl)Nc1cccc(O)c1 + Cl ⇌ NCNc1cccc(O)c1 + ClCl,reverse of the chlorination of a saturated carbon,33.9,33.4
NCNc1cccc(O)c1[N+](=O)[O-] + O ⇌ NCNc1cccc(O)c1 + O[N+](=O)[O-],reverse of the nitration of the aromatic ring with nitric acid,34.1,31.8
NCNc1cc(O)cc(Cl)c1 + Cl ⇌ NCNc1cccc(O)c1 + ClCl,reverse of the chlorination of the aromatic ring,29.1,28.6
NC(Cl)Nc1cccc([N+](=O)[O-])c1 + Cl ⇌ NCNc1cccc([N+](=O)[O-])c1 + ClCl,reverse of the chlorination of a saturated carbon,33.7,33.0
NCNc1ccc([N+](=O)[O-])c([N+](=O)[O-])c1 + O ⇌ NCNc1cccc([N+](=O)[O-])c1 + O[N+](=O)[O-],reverse of the nitration of the aromatic ring with nitric acid,20.7,19.2
NCNc1cc([N+](=O)[O-])ccc1[N+](=O)[O-] + O ⇌ NCNc1cccc([N+](=O)[O-])c1 + O[N+](=O)[O-],reverse of the nitration of the aromatic ring with nitric acid,29.6,28.0
NCNc1ccc(Cl)c([N+](=O)[O-])c1 + Cl ⇌ NCNc1cccc([N+](=O)[O-])c1 + ClCl,reverse of the chlorination of the aromatic ring,22.1,21.6